## Proton affinities (calculated, gas phase, 298.15 K, ±0.03 eV)

### C=CC(OCC=CCC#N)OC(C)=O

ion formed: atom; proton affinity (eV)
C=CC(OCC=CCC#N)OC(C)=[OH+]: O; 9.165
C=CC(OC(C)=O)[OH+]CC=CCC#N: O; 8.765
C=CC(OCC=CCC#[NH+])OC(C)=O: N; 8.464

### COC(=O)c1ccc2ccc(C3CC3)cc2n1

COC(=O)c1ccc2ccc(C3CC3)cc2[nH+]1: N; 10.175
COC(=[OH+])c1ccc2ccc(C3CC3)cc2n1: O; 9.407

### FC(F)(F)c1nc2ccccc2s1

FC(F)(F)c1[nH+]c2ccccc2s1: N; 9.086

### CCCC(O)(C#N)Oc1ccccc1

CCCC(O)(C#[NH+])Oc1ccccc1: N; 8.269
CCCC(O)(C#N)[OH+]c1ccccc1: O; 8.058

### C=CCC(O)CC(N)=O

C=CCC(O)CC(N)=[OH+]: O; 9.534